Relaxed molecules: computed positions (Å); atoms in the order of the SMILES, hydrogens last

# C#CC/C=C/C=C\C=C\Oc1ccccc1

atom	x (Å)	y (Å)	z (Å)
C1	-2.30	2.29	-1.08
C2	-3.11	1.71	-0.41
C3	-4.07	0.98	0.42
C4	-3.50	-0.22	1.12
C5	-2.22	-0.61	1.04
C6	-1.70	-1.77	1.74
C7	-0.42	-2.19	1.70
C8	0.65	-1.56	0.96
C9	1.91	-2.03	1.02
O10	3.00	-1.52	0.37
C11	2.79	-0.41	-0.42
C12	2.61	-0.58	-1.78
C13	2.43	0.54	-2.59
C14	2.44	1.81	-2.03
C15	2.62	1.97	-0.66
C16	2.80	0.85	0.15
H17	-1.59	2.81	-1.68
H18	-4.49	1.67	1.16
H19	-4.91	0.67	-0.21
H20	-4.20	-0.79	1.72
H21	-1.54	-0.03	0.43
H22	-2.41	-2.34	2.33
H23	-0.15	-3.07	2.27
H24	0.44	-0.69	0.35
H25	2.18	-2.89	1.61
H26	2.60	-1.58	-2.19
H27	2.29	0.41	-3.66
H28	2.30	2.68	-2.66
H29	2.63	2.95	-0.22
H30	2.94	0.95	1.22

# CC[C@](N)(O)c1ccco1

atom	x (Å)	y (Å)	z (Å)
C1	-1.59	-1.60	0.00
C2	-1.67	-0.16	-0.47
C3	-0.68	0.79	0.20
N4	-0.92	0.83	1.62
O5	-0.85	2.10	-0.34
C6	0.73	0.35	-0.01
C7	1.68	-0.21	0.77
C8	2.83	-0.41	-0.06
C9	2.48	0.03	-1.29
O10	1.20	0.50	-1.29
H11	-1.76	-1.67	1.07
H12	-0.61	-2.03	-0.22
H13	-2.34	-2.21	-0.51
H14	-2.67	0.25	-0.29
H15	-1.50	-0.10	-1.55
H16	-0.33	1.54	2.03
H17	-1.88	1.10	1.78
H18	-0.49	2.11	-1.23
H19	1.57	-0.45	1.82
H20	3.78	-0.83	0.22
H21	3.00	0.09	-2.23